Calculated geometry (isolated molecules, Å, at the energy minimum)

15
C5H6BNO2
H 1.38 -0.91 -3.89
N -2.75 1.62 2.01
H -0.87 0.50 -0.00
O 1.60 -1.00 -2.96
C 0.27 -0.09 1.73
C -0.56 0.41 2.66
H 1.17 -0.59 2.06
H 1.78 -1.02 -0.26
C -1.77 1.08 2.31
O -0.43 0.14 -2.75
C 0.04 -0.01 0.30
B 0.65 -0.45 -2.16
C 0.88 -0.52 -0.62
H -0.34 0.33 3.71
H -1.06 0.51 -2.15

Structure: N#C/C=C\C=C\B(O)O

18
C8H9N
H 1.80 2.15 1.61
H -2.46 -1.07 -1.06
C -0.70 -0.68 0.13
C -1.43 -0.74 -1.15
C 0.12 0.31 0.52
H 0.26 1.19 -0.10
C 2.31 1.20 3.46
N 2.87 1.16 4.47
C -1.13 0.19 -2.28
H 0.34 -1.46 -2.29
H -1.26 -1.89 -3.06
C 1.63 1.26 2.20
H 0.69 -0.60 2.41
H -1.97 0.53 -2.88
H -0.36 0.93 -2.15
C -0.71 -1.24 -2.39
H -0.83 -1.53 0.79
C 0.82 0.28 1.78

Structure: N#C/C=C/C=C/C1CC1

18
C8H9N
H 1.53 -2.36 -2.70
C 0.80 -2.34 -1.91
C -0.71 2.55 0.77
H -0.01 1.67 2.67
H -1.33 -0.05 1.40
H -0.50 3.41 0.16
H -1.75 2.41 1.03
N -0.53 -4.52 -1.50
H 0.85 1.39 -0.28
H 1.20 -0.36 -1.43
H -0.95 -1.99 0.11
C -0.58 0.00 0.62
C -0.37 -1.11 -0.11
C 0.33 2.11 1.74
C 0.07 -3.54 -1.68
C 0.10 1.30 0.49
H 1.25 2.67 1.81
C 0.60 -1.22 -1.18

Structure: N#C/C=C\C=C/C1CC1

13
C6H5NO
C 1.44 1.84 -2.02
N 1.95 2.03 -3.04
C -0.91 -2.18 0.61
H -0.36 1.12 1.53
H -0.44 -2.20 -0.39
C 0.31 0.44 -0.40
C 0.81 1.63 -0.75
C -0.33 0.24 0.89
H -1.32 -0.93 2.33
H 0.76 2.48 -0.09
C -0.87 -0.90 1.35
O -1.42 -3.17 1.07
H 0.38 -0.39 -1.09

Structure: N#C/C=C/C=C\C=O

18
C7H9NO
C -2.78 -1.97 -2.56
H 0.26 1.50 -0.72
H 0.41 0.71 2.26
C -0.71 -0.18 0.04
H 0.64 2.34 1.62
H -2.36 -2.27 -0.47
C -2.15 -1.63 -1.32
H 2.71 1.59 0.45
C 0.09 0.89 0.16
O 2.59 -0.36 1.15
C 2.30 1.02 1.29
H -1.17 0.07 -2.07
H 2.10 -0.69 0.40
H -0.90 -0.81 0.91
C 0.80 1.28 1.41
C -1.35 -0.55 -1.20
H 2.81 1.34 2.20
N -3.29 -2.27 -3.55

Structure: N#C/C=C/C=C/CCO

18
C7H9NO
C 3.19 0.49 1.52
H -3.36 -1.49 -0.13
C 2.80 1.36 0.46
H -0.49 0.57 -1.66
H -3.02 0.04 -0.94
H 0.99 -0.65 0.72
H -0.93 -1.96 0.05
C -1.29 -1.24 -0.68
C -2.64 -0.69 -0.21
H 3.45 2.20 0.27
O -2.56 -0.11 1.08
C 1.70 1.15 -0.27
H -1.84 0.53 1.07
C -0.30 -0.14 -0.86
H 1.47 1.85 -1.07
C 0.78 0.05 -0.08
N 3.50 -0.22 2.38
H -1.45 -1.75 -1.63

Structure: N#C/C=C\C=C\CCO